**Electron affinities of radicals, computed (gas phase, 298.15 K, ±3 kJ/mol)**

radical	anion	electron affinity (kJ/mol)
O=C([N]c1ccccc1)c1ccc(C(F)F)cc1	O=C([N-]c1ccccc1)c1ccc(C(F)F)cc1	299